# Effects of one substituent (computed, gas phase, 298.15 K, machine-learned potential, ±2 kJ/mol)

## Bond dissociation enthalpy

substituent	molecule	product	bond dissociation enthalpy (kJ/mol)
vinyl	C=CC(N)C(=O)NCC(C)(C)C	C=C[CH]C(=O)NCC(C)(C)C + [NH2]	295
ethynyl	C#CC(N)C(=O)NCC(C)(C)C	C#C[CH]C(=O)NCC(C)(C)C + [NH2]	297
2-thienyl	CC(C)(C)CNC(=O)C(N)c1cccs1	CC(C)(C)CNC(=O)[CH]c1cccs1 + [NH2]	309
phenyl	CC(C)(C)CNC(=O)C(N)c1ccccc1	CC(C)(C)CNC(=O)[CH]c1ccccc1 + [NH2]	311
mercapto	CC(C)(C)CNC(=O)C(N)S	CC(C)(C)CNC(=O)[CH]S + [NH2]	311
cyano	CC(C)(C)CNC(=O)C(N)C#N	CC(C)(C)CNC(=O)[CH]C#N + [NH2]	315
dimethylamino	CN(C)C(N)C(=O)NCC(C)(C)C	CN(C)[CH]C(=O)NCC(C)(C)C + [NH2]	322
methylthio	CSC(N)C(=O)NCC(C)(C)C	CS[CH]C(=O)NCC(C)(C)C + [NH2]	324
amino	CC(C)(C)CNC(=O)C(N)N	CC(C)(C)CNC(=O)[CH]N + [NH2]	324
acetamido	CC(=O)NC(N)C(=O)NCC(C)(C)C	CC(=O)N[CH]C(=O)NCC(C)(C)C + [NH2]	326
methoxycarbonyl	COC(=O)C(N)C(=O)NCC(C)(C)C	COC(=O)[CH]C(=O)NCC(C)(C)C + [NH2]	330
formyl	CC(C)(C)CNC(=O)C(N)C=O	CC(C)(C)CNC(=O)[CH]C=O + [NH2]	333
acetyl	CC(=O)C(N)C(=O)NCC(C)(C)C	CC(=O)[CH]C(=O)NCC(C)(C)C + [NH2]	335
hydroxy	CC(C)(C)CNC(=O)C(N)O	CC(C)(C)CNC(=O)[CH]O + [NH2]	336
cyclopropyl	CC(C)(C)CNC(=O)C(N)C1CC1	CC(C)(C)CNC(=O)[CH]C1CC1 + [NH2]	337
methoxy	COC(N)C(=O)NCC(C)(C)C	CO[CH]C(=O)NCC(C)(C)C + [NH2]	339
tert-butyl	CC(C)(C)CNC(=O)C(N)C(C)(C)C	CC(C)(C)[CH]C(=O)NCC(C)(C)C + [NH2]	345
methyl	CC(N)C(=O)NCC(C)(C)C	C[CH]C(=O)NCC(C)(C)C + [NH2]	346
ethyl	CCC(N)C(=O)NCC(C)(C)C	CC[CH]C(=O)NCC(C)(C)C + [NH2]	347
isopropyl	CC(C)C(N)C(=O)NCC(C)(C)C	CC(C)[CH]C(=O)NCC(C)(C)C + [NH2]	348
carboxy	CC(C)(C)CNC(=O)C(N)C(=O)O	CC(C)(C)CNC(=O)[CH]C(=O)O + [NH2]	351
chloro	CC(C)(C)CNC(=O)C(N)Cl	CC(C)(C)CNC(=O)[CH]Cl + [NH2]	352
H	CC(C)(C)CNC(=O)CN	[CH2]C(=O)NCC(C)(C)C + [NH2]	353
carbamoyl	CC(C)(C)CNC(=O)C(N)C(N)=O	CC(C)(C)CNC(=O)[CH]C(N)=O + [NH2]	354
benzyl	CC(C)(C)CNC(=O)C(N)Cc1ccccc1	CC(C)(C)CNC(=O)[CH]Cc1ccccc1 + [NH2]	354
bromo	CC(C)(C)CNC(=O)C(N)Br	CC(C)(C)CNC(=O)[CH]Br + [NH2]	356
hydroxymethyl	CC(C)(C)CNC(=O)C(N)CO	CC(C)(C)CNC(=O)[CH]CO + [NH2]	357
aminomethyl	CC(C)(C)CNC(=O)C(N)CN	CC(C)(C)CNC(=O)[CH]CN + [NH2]	358
acetoxy	CC(=O)OC(N)C(=O)NCC(C)(C)C	CC(=O)O[CH]C(=O)NCC(C)(C)C + [NH2]	358
trifluoromethyl	CC(C)(C)CNC(=O)C(N)C(F)(F)F	CC(C)(C)CNC(=O)[CH]C(F)(F)F + [NH2]	361
nitro	CC(C)(C)CNC(=O)C(N)[N+](=O)[O-]	CC(C)(C)CNC(=O)[CH][N+](=O)[O-] + [NH2]	368
methylsulfonyl	CC(C)(C)CNC(=O)C(N)S(C)(=O)=O	CC(C)(C)CNC(=O)[CH]S(C)(=O)=O + [NH2]	370
fluoro	CC(C)(C)CNC(=O)C(N)F	CC(C)(C)CNC(=O)[CH]F + [NH2]	370

substituent	molecule	product	bond dissociation enthalpy (kJ/mol)
carbamoyl	NC(=O)c1ccnc(Cl)c1	NC(=O)c1[c]c(Cl)ncc1 + [H]	471
dimethylamino	CN(C)c1ccnc(Cl)c1	CN(C)c1[c]c(Cl)ncc1 + [H]	474
tert-butyl	CC(C)(C)c1ccnc(Cl)c1	CC(C)(C)c1[c]c(Cl)ncc1 + [H]	474
acetyl	CC(=O)c1ccnc(Cl)c1	CC(=O)c1[c]c(Cl)ncc1 + [H]	476
isopropyl	CC(C)c1ccnc(Cl)c1	CC(C)c1[c]c(Cl)ncc1 + [H]	476
cyclopropyl	Clc1cc(C2CC2)ccn1	Clc1[c]c(C2CC2)ccn1 + [H]	477
methylthio	CSc1ccnc(Cl)c1	CSc1[c]c(Cl)ncc1 + [H]	477
vinyl	C=Cc1ccnc(Cl)c1	C=Cc1[c]c(Cl)ncc1 + [H]	477
phenyl	Clc1cc(-c2ccccc2)ccn1	Clc1[c]c(-c2ccccc2)ccn1 + [H]	478
aminomethyl	NCc1ccnc(Cl)c1	NCc1[c]c(Cl)ncc1 + [H]	478
ethyl	CCc1ccnc(Cl)c1	CCc1[c]c(Cl)ncc1 + [H]	479
hydroxymethyl	OCc1ccnc(Cl)c1	OCc1[c]c(Cl)ncc1 + [H]	479
methyl	Cc1ccnc(Cl)c1	Cc1[c]c(Cl)ncc1 + [H]	479
methoxy	COc1ccnc(Cl)c1	COc1[c]c(Cl)ncc1 + [H]	479
benzyl	Clc1cc(Cc2ccccc2)ccn1	Clc1[c]c(Cc2ccccc2)ccn1 + [H]	479
H	Clc1ccccn1	Clc1[c]cccn1 + [H]	479
mercapto	Sc1ccnc(Cl)c1	Sc1[c]c(Cl)ncc1 + [H]	480
acetamido	CC(=O)Nc1ccnc(Cl)c1	CC(=O)Nc1[c]c(Cl)ncc1 + [H]	480
acetoxy	CC(=O)Oc1ccnc(Cl)c1	CC(=O)Oc1[c]c(Cl)ncc1 + [H]	480
amino	Nc1ccnc(Cl)c1	Nc1[c]c(Cl)ncc1 + [H]	481
formyl	O=Cc1ccnc(Cl)c1	O=Cc1[c]c(Cl)ncc1 + [H]	481
hydroxy	Oc1ccnc(Cl)c1	Oc1[c]c(Cl)ncc1 + [H]	482
methoxycarbonyl	COC(=O)c1ccnc(Cl)c1	COC(=O)c1[c]c(Cl)ncc1 + [H]	484
carboxy	O=C(O)c1ccnc(Cl)c1	O=C(O)c1[c]c(Cl)ncc1 + [H]	484
ethynyl	C#Cc1ccnc(Cl)c1	C#Cc1[c]c(Cl)ncc1 + [H]	484
bromo	Clc1cc(Br)ccn1	Clc1[c]c(Br)ccn1 + [H]	484
methylsulfonyl	CS(=O)(=O)c1ccnc(Cl)c1	CS(=O)(=O)c1[c]c(Cl)ncc1 + [H]	485
trifluoromethyl	FC(F)(F)c1ccnc(Cl)c1	FC(F)(F)c1[c]c(Cl)ncc1 + [H]	485
chloro	Clc1ccnc(Cl)c1	Clc1[c]c(Cl)ncc1 + [H]	486
cyano	N#Cc1ccnc(Cl)c1	N#Cc1[c]c(Cl)ncc1 + [H]	487
fluoro	Fc1ccnc(Cl)c1	Fc1[c]c(Cl)ncc1 + [H]	490
nitro	O=[N+]([O-])c1ccnc(Cl)c1	O=[N+]([O-])c1[c]c(Cl)ncc1 + [H]	491

## Deprotonation enthalpy

substituent	molecule	product	deprotonation enthalpy (kJ/mol)
carboxy	CS(=O)CCCC(=O)O	CS(=O)[CH-]CCC(=O)O	1502
4-nitrophenyl	CS(=O)CCCc1ccc([N+](=O)[O-])cc1	CS(=O)[CH-]CCc1ccc([N+](=O)[O-])cc1	1526
bromo	CS(=O)CCCBr	CS(=O)[CH-]CCBr	1534
dihydroxyboryl	CS(=O)CCCB(O)O	CS(=O)[CH-]CCB(O)O	1535
4-(trifluoromethyl)phenyl	CS(=O)CCCc1ccc(C(F)(F)F)cc1	CS(=O)[CH-]CCc1ccc(C(F)(F)F)cc1	1537
4-chlorophenyl	CS(=O)CCCc1ccc(Cl)cc1	CS(=O)[CH-]CCc1ccc(Cl)cc1	1545
formyl	CS(=O)CCCC=O	CS(=O)[CH-]CCC=O	1560
methoxy	COCCCS(C)=O	COCC[CH-]S(C)=O	1569
cyclopropyl	CS(=O)CCCC1CC1	CS(=O)[CH-]CCC1CC1	1571
H	CCCS(C)=O	CC[CH-]S(C)=O	1582